## Calculated electron affinities of radicals (isolated molecules, 298.15 K, machine-learned potential, ±2 kJ/mol)

radical: anion, electron affinity (kJ/mol)
CN(C)CC(O)CP([O])(=O)O: CN(C)CC(O)CP(=O)([O-])O, 362.1